Conformers of NC(=O)Nc1ccccc1 (computed, gas phase, atoms numbered as in the SMILES, hydrogens last, from a machine-learned potential, ±0.1 kcal/mol)

{"conformer": "1", "shape": "H11-N1-C2-O3 13°; N1-C2-N4-C5 -178°; C2-N4-C5-C6 169°", "relative_energy_kcal_per_mol": 0.00}
{"conformer": "2", "shape": "H11-N1-C2-O3 -15°; N1-C2-N4-C5 -6°; C2-N4-C5-C6 49°", "relative_energy_kcal_per_mol": 0.04}